Computed positions (bohr) and forces (hartree/bohr, ±0.00018), distorted molecules. Atoms in the order of the SMILES, hydrogens last

C=CC/C=C\S[C@@H](C#N)C=C

Energy above the relaxed shape: 0.0155 hartree

atom	x (bohr)	y (bohr)	z (bohr)	Fx (hartree/bohr)	Fy (hartree/bohr)	Fz (hartree/bohr)
C1	-2.721	-0.647	4.260	-0.0417	-0.0060	0.0092
C2	-2.144	1.781	4.483	0.0216	0.0034	-0.0037
C3	0.160	3.077	3.436	0.0138	-0.0330	-0.0226
C4	2.111	1.121	2.525	-0.0278	0.0190	0.0442
C5	2.807	0.767	0.190	0.0334	-0.0233	-0.0302
S6	2.018	2.635	-2.376	-0.0090	0.0116	-0.0078
C7	0.878	0.153	-4.522	-0.0104	0.0360	-0.0223
C8	2.924	-1.520	-5.095	-0.0001	-0.0071	-0.0026
N9	4.526	-2.934	-5.497	0.0109	-0.0079	-0.0021
C10	-1.433	-1.046	-3.550	0.0015	-0.0684	0.0176
C11	-1.560	-3.572	-2.924	0.0193	0.0632	-0.0193
H12	-4.592	-1.297	5.102	0.0308	0.0055	-0.0123
H13	-1.685	-1.933	3.083	0.0049	-0.0045	0.0003
H14	-3.301	3.005	5.541	-0.0173	0.0102	0.0129
H15	1.101	4.235	4.789	0.0020	0.0099	0.0161
H16	-0.348	4.300	1.874	-0.0031	0.0028	-0.0036
H17	2.842	-0.071	4.049	0.0009	0.0017	-0.0085
H18	4.254	-0.654	-0.303	-0.0096	0.0046	0.0065
H19	0.359	1.239	-6.296	0.0093	-0.0099	0.0184
H20	-2.999	0.146	-3.229	-0.0138	0.0131	0.0014
H21	0.071	-4.712	-3.190	0.0092	-0.0103	-0.0017
H22	-3.181	-4.374	-2.148	-0.0248	-0.0104	0.0101

CC#C/C=C\C1CC1

Energy above the relaxed shape: 0.0458 hartree

atom	x (bohr)	y (bohr)	z (bohr)	Fx (hartree/bohr)	Fy (hartree/bohr)	Fz (hartree/bohr)
C1	4.379	-3.653	4.203	-0.0003	0.0003	-0.0006
C2	2.076	-3.244	2.741	-0.0001	-0.0002	0.0002
C3	0.171	-2.888	1.530	0.0007	0.0006	0.0000
C4	-2.086	-2.500	0.110	0.0064	0.0049	0.0011
C5	-2.583	-0.385	-1.202	-0.0538	-0.0319	-0.0141
C6	-1.254	1.842	-1.583	0.1703	-0.0193	0.1058
C7	-0.794	3.269	-3.827	-0.0154	0.0129	-0.0471
C8	-2.066	4.414	-1.577	-0.0389	0.0331	-0.0075
H9	6.020	-3.755	2.965	-0.0002	0.0000	0.0001
H10	4.265	-5.409	5.265	0.0000	-0.0004	0.0002
H11	4.676	-2.114	5.535	0.0000	0.0000	0.0000
H12	-3.454	-4.020	0.113	0.0001	0.0017	-0.0007
H13	-4.354	-0.273	-2.225	-0.0094	-0.0117	0.0007
H14	0.835	1.669	-0.314	-0.0579	0.0027	-0.0342
H15	-1.971	2.604	-5.354	-0.0021	0.0100	-0.0074
H16	1.022	4.008	-4.392	0.0017	-0.0072	0.0042
H17	-4.104	4.523	-1.588	-0.0028	0.0108	-0.0059
H18	-1.123	5.938	-0.606	0.0017	-0.0064	0.0052

NC/C=C\[C@@H](O)C(=O)O

Energy above the relaxed shape: 0.3893 hartree

atom	x (bohr)	y (bohr)	z (bohr)	Fx (hartree/bohr)	Fy (hartree/bohr)	Fz (hartree/bohr)
N1	1.939	-1.070	3.357	-0.1123	0.2313	0.1243
C2	3.227	-0.140	1.419	0.0968	0.2127	-0.1282
C3	2.568	-0.672	-1.691	-0.0078	0.0222	0.1260
C4	0.297	0.035	-2.496	0.0287	-0.0960	-0.0454
C5	-1.661	1.348	-1.207	-0.0810	-0.0043	-0.0622
O6	-3.053	2.614	-3.505	0.6123	0.1792	-0.0656
C7	-3.943	-0.572	0.102	0.0171	0.0703	-0.1085
O8	-5.937	-0.625	-1.161	0.0514	-0.0204	0.0721
O9	-2.917	-1.600	2.041	-0.2931	-0.0870	-0.0075
H10	2.495	-2.529	3.296	0.0849	-0.2918	0.0312
H11	2.294	-0.136	5.420	-0.0096	-0.0378	-0.0883
H12	5.440	0.734	1.389	-0.0327	-0.0586	0.0139
H13	2.958	2.145	1.573	-0.0165	-0.0381	-0.0134
H14	3.950	-1.934	-2.284	0.0116	-0.0186	-0.0309
H15	-0.132	-1.423	-4.063	-0.0095	0.0438	0.0082
H16	-0.927	2.627	0.102	0.0032	0.0273	0.0212
H17	-4.305	2.198	-3.227	-0.5986	-0.1905	0.1197
H18	-1.419	-1.303	2.239	0.2549	0.0563	0.0335

C#C/C=C/C=C\c1ccco1

Energy above the relaxed shape: 0.2856 hartree

atom	x (bohr)	y (bohr)	z (bohr)	Fx (hartree/bohr)	Fy (hartree/bohr)	Fz (hartree/bohr)
C1	2.197	2.096	-8.126	0.2190	0.4669	-0.3702
C2	1.380	0.661	-7.042	-0.1802	-0.3482	0.2599
C3	0.715	-1.256	-5.489	-0.0134	-0.0283	0.1358
C4	0.705	-0.940	-2.664	-0.0576	-0.0570	-0.1079
C5	-0.763	-2.807	-1.216	0.0420	-0.0683	0.0693
C6	-0.762	-2.881	1.561	0.0077	0.0961	-0.1371
C7	-0.653	-0.547	2.956	-0.0153	-0.0528	0.0105
C8	-1.204	-0.874	5.453	0.0747	0.2197	-0.0715
C9	-0.441	2.138	6.272	-0.0543	-0.0478	0.0133
C10	-0.212	3.359	4.044	-0.0132	-0.0777	0.0443
O11	-0.166	1.891	1.967	-0.0102	-0.0609	0.0232
H12	2.673	4.068	-9.870	-0.0147	-0.0798	0.0732
H13	0.246	-3.132	-6.068	-0.0022	-0.0056	-0.0113
H14	0.745	0.904	-2.051	0.0132	0.0361	0.0193
H15	-1.036	-4.959	-1.815	0.0054	0.0537	-0.0072
H16	-1.403	-4.390	2.517	-0.0206	-0.0516	0.0302
H17	-1.650	-1.903	6.868	-0.0295	-0.0881	0.0771
H18	-0.849	2.973	8.214	0.0141	-0.0111	-0.0330
H19	0.605	4.971	3.787	0.0349	0.1046	-0.0177